## Conformers of NC[C@H](CCO)c1cccs1 (calculated, gas phase, atoms numbered as in the SMILES, hydrogens last, ±0.1 kcal/mol)

{"conformer": "1", "shape": "H12-N1-C2-C3 59°; N1-C2-C3-C4 -178°; C2-C3-C4-C5 176°; C3-C4-C5-O6 -61°; C4-C5-O6-H21 178°", "delta_e_kcal_per_mol": 0.00}
{"conformer": "2", "shape": "H12-N1-C2-C3 -60°; N1-C2-C3-C4 -179°; C2-C3-C4-C5 171°; C3-C4-C5-O6 -60°; C4-C5-O6-H21 -68°", "delta_e_kcal_per_mol": 0.52}
{"conformer": "3", "shape": "H12-N1-C2-C3 59°; N1-C2-C3-C4 -177°; C2-C3-C4-C5 174°; C3-C4-C5-O6 78°; C4-C5-O6-H21 -62°", "delta_e_kcal_per_mol": 0.65}
{"conformer": "4", "shape": "H12-N1-C2-C3 -177°; N1-C2-C3-C4 -49°; C2-C3-C4-C5 -52°; C3-C4-C5-O6 74°; C4-C5-O6-H21 -3°; hydrogen bond O6-H···N1 1.96 Å", "delta_e_kcal_per_mol": 0.70}
{"conformer": "5", "shape": "H12-N1-C2-C3 172°; N1-C2-C3-C4 -64°; C2-C3-C4-C5 169°; C3-C4-C5-O6 -60°; C4-C5-O6-H21 -64°", "delta_e_kcal_per_mol": 1.17}